Reaction thermochemistry (calculated, gas phase, 298.15 K, ±0.7 kcal/mol)

reaction                                                                                         type                                             heat of reaction (kcal/mol)  Gibbs energy of reaction (kcal/mol)
Fc1ccc(C(F)(F)F)cn1 + chlorine, ClCl → Fc1ccc(C(F)(F)F)c(Cl)n1 + hydrogen chloride, Cl           chlorination of the aromatic ring                -26.8                        -26.0
Fc1ccc(C2CC2)cn1 + chlorine, ClCl → Fc1ccc(C2CC2Cl)cn1 + hydrogen chloride, Cl                   chlorination of a saturated carbon               -27.6                        -27.2
Fc1ccc(Cc2ccccc2)cn1 + nitric acid, O[N+](=O)[O-] → O=[N+]([O-])c1cc(F)ncc1Cc1ccccc1 + water, O  nitration of the aromatic ring with nitric acid  -25.4                        -23.4
Fc1ccc(S)cn1 + chlorine, ClCl → Fc1cc(Cl)c(S)cn1 + hydrogen chloride, Cl                         chlorination of the aromatic ring                -28.3                        -27.9